Reaction thermochemistry, calculated (isolated molecules, 298.15 K, from a machine-learned potential, ±0.8 kcal/mol)

reaction	type	heat of reaction (kcal/mol)
CC(=O)CS(=O)(=O)NCOC(C)=O + C#N -> CC(=O)OCNS(=O)(=O)CC(C)(O)C#N	addition of hydrogen cyanide to the carbonyl group	-9.1
CC(=O)CS(=O)(=O)NCOC(C)=O + [H][H] -> CC(=O)OCNS(=O)(=O)CC(C)O	hydrogenation of the C=O bond	-14.6